Calculated bond strengths (gas phase, 298.15 K, some bonds left out, machine-learned potential, ±0.5 kcal/mol)

CC(C)C1CCCC1F

| bond | radicals formed | bond dissociation enthalpy (kcal/mol) |
| --- | --- | --- |
| C-C | [CH3] (methyl radical) + C[CH]C1CCCC1F | 88.1 |
| C-C | C[CH]C (isopropyl radical) + FC1[CH]CCC1 | 84.9 |
| C-F | CC(C)C1[CH]CCC1 + [F] (fluorine atom) | 112.7 |
| C-H | [CH2]C(C)C1CCCC1F + [H] (hydrogen atom) | 101.8 |
| C-H | C[C](C)C1CCCC1F + [H] (hydrogen atom) | 97.2 |
| C-H | CC(C)[C]1CCCC1F + [H] (hydrogen atom) | 95.6 |
| C-H | CC(C)C1[CH]CCC1F + [H] (hydrogen atom) | 97.0 |
| C-H | CC(C)C1C[CH]CC1F + [H] (hydrogen atom) | 96.5 |
| C-H | CC(C)C1CC[CH]C1F + [H] (hydrogen atom) | 97.8 |
| C-H | CC(C)C1CCC[C]1F + [H] (hydrogen atom) | 98.4 |

CC(C)C1CCCC1N(C)C

| bond | radicals formed | bond dissociation enthalpy (kcal/mol) |
| --- | --- | --- |
| C-C | C[CH]C (isopropyl radical) + CN(C)C1[CH]CCC1 | 84.1 |
| C-N | CC(C)C1[CH]CCC1 + C[N]C | 75.4 |
| C-N | C[N]C1CCCC1C(C)C + [CH3] (methyl radical) | 76.5 |
| C-H | [CH2]C(C)C1CCCC1N(C)C + [H] (hydrogen atom) | 101.3 |
| C-H | C[C](C)C1CCCC1N(C)C + [H] (hydrogen atom) | 96.0 |
| C-H | CC(C)[C]1CCCC1N(C)C + [H] (hydrogen atom) | 95.2 |
| C-H | CC(C)C1[CH]CCC1N(C)C + [H] (hydrogen atom) | 97.6 |
| C-H | CC(C)C1C[CH]CC1N(C)C + [H] (hydrogen atom) | 97.2 |
| C-H | CC(C)C1CC[CH]C1N(C)C + [H] (hydrogen atom) | 96.9 |
| C-H | CC(C)C1CCC[C]1N(C)C + [H] (hydrogen atom) | 90.0 |
| C-H | [CH2]N(C)C1CCCC1C(C)C + [H] (hydrogen atom) | 92.6 |